Proton affinities (calculated, gas phase, 298.15 K, from a machine-learned potential, ±0.02 eV)

COC(C)=NCSC

ion formed: atom | proton affinity (eV)
COC(C)=[NH+]CSC: N | 9.892
COC(C)=NC[SH+]C: S | 9.010
C[OH+]C(C)=NCSC: O | 8.074

FC1CCCC(C2CC2)O1

FC1CCCC(C2CC2)[OH+]1: O | 8.575

C#CC(N)C(=O)OCBr

C#CC([NH3+])C(=O)OCBr: N | 9.208

CC(C)N1CCN(Cc2ccccc2)CC1

CC(C)N1CC[NH+](Cc2ccccc2)CC1: N | 10.424
CC(C)[NH+]1CCN(Cc2ccccc2)CC1: N | 10.301

O=C(Cn1ncnn1)c1ncncn1

O=C(Cn1nc[nH+]n1)c1ncncn1: N | 9.071
O=C(Cn1ncnn1)c1ncnc[nH+]1: N | 8.831
O=C(Cn1ncn[nH+]1)c1ncncn1: N | 8.665
O=C(Cn1ncnn1)c1nc[nH+]cn1: N | 8.638
O=C(Cn1nnc[nH+]1)c1ncncn1: N | 8.625
[OH+]=C(Cn1ncnn1)c1ncncn1: O | 8.143

C#Cc1ccc2ccc(C=C)nc2c1

C#Cc1ccc2ccc(C=C)[nH+]c2c1: N | 9.963

ONC1CCCSC1

O[NH2+]C1CCCSC1: N | 9.362
ONC1CCC[SH+]C1: S | 8.917